Distorted molecules: computed positions (Å), relaxed positions (Å), forces (meV/Å, ±9) and work on the way back, half of force times distance (meV); atoms in the order of the SMILES, hydrogens last

CO/C(C[N+](=O)[O-])=N\CC(C)C

C1: at (-3.132, -0.325, -1.186); relaxed (-3.087, -0.355, -1.166); force (2579, -1832, 3410); work (120)
O2: at (-1.887, 0.168, -0.623); relaxed (-1.862, 0.137, -0.627); force (403, -1385, 1239); work (24)
C3: at (-1.135, -0.690, 0.241); relaxed (-1.114, -0.653, 0.181); force (1492, 3897, -1935); work (146)
C4: at (-1.560, -1.992, 0.665); relaxed (-1.636, -1.991, 0.610); force (-6898, 377, -5049); work (401)
N5: at (-1.581, -3.057, -0.489); relaxed (-1.625, -3.004, -0.499); force (-575, 1363, 799); work (45)
O6: at (-0.967, -2.728, -1.490); relaxed (-0.971, -2.755, -1.497); force (-201, -1046, -80); work (15)
O7: at (-2.317, -4.025, -0.289); relaxed (-2.266, -4.022, -0.302); force (1079, 533, -629); work (32)
N8: at (0.009, -0.266, 0.623); relaxed (0.004, -0.277, 0.632); force (110, 70, -210); work (-2)
C9: at (0.554, 1.104, 0.165); relaxed (0.487, 1.037, 0.229); force (-503, -3160, 4035); work (252)
C10: at (1.969, 1.283, 0.763); relaxed (1.894, 1.278, 0.751); force (-2755, 380, -1283); work (110)
C11: at (2.283, 2.734, 0.487); relaxed (2.324, 2.706, 0.447); force (4626, -2061, -2593); work (176)
C12: at (2.894, 0.237, 0.193); relaxed (2.871, 0.273, 0.157); force (-1073, 1745, -3090); work (99)
H13: at (-3.775, -0.631, -0.384); relaxed (-3.786, -0.631, -0.378); force (-576, -141, 270); work (4)
H14: at (-3.500, 0.458, -1.669); relaxed (-3.505, 0.469, -1.732); force (-1701, 3046, -2238); work (92)
H15: at (-2.868, -1.136, -1.781); relaxed (-2.913, -1.196, -1.833); force (-88, -1316, -1400); work (78)
H16: at (-0.993, -2.345, 1.331); relaxed (-0.970, -2.382, 1.372); force (4324, -2663, 5280); work (207)
H17: at (-2.649, -2.037, 0.940); relaxed (-2.656, -1.979, 0.985); force (1144, 142, 179); work (4)
H18: at (-0.157, 1.749, 0.624); relaxed (-0.195, 1.805, 0.608); force (-371, 1155, -60); work (40)
H19: at (0.492, 1.076, -0.849); relaxed (0.475, 1.121, -0.864); force (67, 470, -2983); work (32)
H20: at (1.835, 1.196, 1.813); relaxed (1.867, 1.139, 1.835); force (117, -523, 1064); work (28)
H21: at (2.265, 2.830, -0.667); relaxed (2.341, 2.880, -0.632); force (373, 306, 1766); work (53)
H22: at (1.671, 3.446, 0.892); relaxed (1.644, 3.433, 0.892); force (-1680, 1498, 1227); work (13)
H23: at (3.366, 2.844, 0.894); relaxed (3.324, 2.902, 0.830); force (-1639, 532, -982); work (81)
H24: at (2.517, -0.735, 0.357); relaxed (2.547, -0.747, 0.355); force (-145, -992, 380); work (3)
H25: at (3.842, 0.420, 0.551); relaxed (3.870, 0.407, 0.573); force (2230, -183, 955); work (43)
H26: at (2.990, 0.380, -0.967); relaxed (2.938, 0.406, -0.925); force (-340, -208, 1928); work (47)

Sum of the work: 2143 meV. Energy above the relaxed shape: 2088 meV

C/C(=C/[SiH3])C(=O)O

C1: at (-2.048, 0.460, 0.303); relaxed (-2.022, 0.431, 0.273); force (907, -1219, -1164); work (47)
C2: at (-0.560, 0.132, 0.074); relaxed (-0.570, 0.123, 0.070); force (-2306, 831, 2150); work (3)
C3: at (-0.005, 0.041, -1.093); relaxed (0.025, -0.011, -1.126); force (1177, -637, -3578); work (93)
Si4: at (1.787, -0.378, -1.422); relaxed (1.830, -0.400, -1.450); force (735, -546, -265); work (26)
C5: at (0.306, -0.043, 1.265); relaxed (0.288, -0.050, 1.270); force (-3897, 696, 253); work (33)
O6: at (1.438, -0.322, 1.250); relaxed (1.470, -0.302, 1.234); force (3544, -737, -34); work (50)
O7: at (-0.404, 0.121, 2.415); relaxed (-0.380, 0.100, 2.428); force (1116, -168, 447); work (18)
H8: at (-2.509, -0.383, 0.834); relaxed (-2.510, -0.356, 0.849); force (-4, 482, 109); work (7)
H9: at (-2.148, 1.388, 0.841); relaxed (-2.150, 1.357, 0.831); force (-247, 154, 182); work (-3)
H10: at (-2.502, 0.501, -0.705); relaxed (-2.523, 0.526, -0.686); force (50, 264, 664); work (9)
H11: at (-0.582, 0.107, -2.053); relaxed (-0.618, 0.118, -1.993); force (148, 179, 1204); work (34)
H12: at (2.204, -1.731, -0.933); relaxed (2.219, -1.725, -0.941); force (-209, 393, -28); work (0)
H13: at (1.952, -0.478, -2.914); relaxed (1.945, -0.437, -2.926); force (-199, 183, 349); work (2)
H14: at (2.726, 0.657, -0.944); relaxed (2.730, 0.658, -0.963); force (-87, -28, -27); work (0)
H15: at (0.280, -0.030, 3.104); relaxed (0.267, -0.033, 3.130); force (-728, 155, -261); work (1)

Sum of the work: 321 meV. Energy above the relaxed shape: 316 meV